Deprotonation enthalpies, calculated (isolated molecules, 298.15 K, ±0.03 eV)

**CC(=O)NC1CC(O)(F)SCN1**

ion formed: atom | deprotonation enthalpy (eV)
CC(=O)NC1CC([O-])(F)SCN1: O | 14.399
CC(=O)[N-]C1CC(O)(F)SCN1: N | 15.172
[CH2-]C(=O)NC1CC(O)(F)SCN1: C | 15.931

**CC(=O)NC1CC1NCc1nnc[nH]1**

CC(=O)NC1CC1NCc1nnc[n-]1: N | 14.502
CC(=O)[N-]C1CC1NCc1nnc[nH]1: N | 14.671
[CH2-]C(=O)NC1CC1NCc1nnc[nH]1: C | 15.432
CC(=O)NC1CC1[N-]Cc1nnc[nH]1: N | 15.739

**CC(=O)NC1CCC(B(O)O)N(C#N)C1C(N)=O**

CC(=O)[N-]C1CCC(B(O)O)N(C#N)C1C(N)=O: N | 14.603
CC(=O)NC1CCC(B(O)O)N(C#N)C1C([NH-])=O: N | 14.631
CC(=O)NC1CCC(B(O)O)N(C#N)[C-]1C(N)=O: C | 14.871
[CH2-]C(=O)NC1CCC(B(O)O)N(C#N)C1C(N)=O: C | 15.452

**CC(=O)NC1CCC(F)(C#Cc2cccnc2)CC1(N)C(F)F**

CC(=O)[N-]C1CCC(F)(C#Cc2cccnc2)CC1(N)C(F)F: N | 15.052
CC(=O)NC1CCC(F)(C#Cc2cccnc2)CC1([NH-])C(F)F: N | 15.890
[CH2-]C(=O)NC1CCC(F)(C#Cc2cccnc2)CC1(N)C(F)F: C | 15.893

**CC(=O)NC1CCC(N=Cc2n[nH]c3cnncc23)C1**

CC(=O)NC1CCC(N=Cc2n[n-]c3cnncc23)C1: N | 13.813
CC(=O)[N-]C1CCC(N=Cc2n[nH]c3cnncc23)C1: N | 15.300
[CH2-]C(=O)NC1CCC(N=Cc2n[nH]c3cnncc23)C1: C | 16.050

**CC(=O)NC1CCC(P(C)C)SCC1N(CCO)C(=O)O**

CC(=O)NC1CCC(P(C)C)SCC1N(CCO)C(=O)[O-]: O | 14.040
CC(=O)[N-]C1CCC(P(C)C)SCC1N(CCO)C(=O)O: N | 15.029
[CH2-]C(=O)NC1CCC(P(C)C)SCC1N(CCO)C(=O)O: C | 15.749

**CC(=O)NC1CCC(SCCNO)CC1**

CC(=O)NC1CCC(SCCN[O-])CC1: O | 15.158
CC(=O)[N-]C1CCC(SCCNO)CC1: N | 15.380
CC(=O)NC1CCC(SCC[N-]O)CC1: N | 16.015
[CH2-]C(=O)NC1CCC(SCCNO)CC1: C | 16.183

**CC(=O)NC1CCC1COC1CCCS1**

CC(=O)[N-]C1CCC1COC1CCCS1: N | 15.527
[CH2-]C(=O)NC1CCC1COC1CCCS1: C | 16.235